Computed electron affinities of radicals (isolated molecules, 298.15 K, ±1.9 kJ/mol)

| radical | anion | electron affinity (kJ/mol) |
| --- | --- | --- |
| CC([CH]S(C)(=O)=O)CS(C)(=O)=O | CC([CH-]S(C)(=O)=O)CS(C)(=O)=O | 250.0 |
| [CH2]S(=O)(=O)CC(C)CS(C)(=O)=O | [CH2-]S(=O)(=O)CC(C)CS(C)(=O)=O | 269.8 |
| CC(C[S])CBr | CC(C[S-])CBr | 225.6 |
| CC(C[S])CC(=O)O | CC(C[S-])CC(=O)O | 218.2 |
| CC([CH]C(=O)O)CS | CC([CH-]C(=O)O)CS | 196.4 |
| CC(CS)CC([O])=O | CC(CS)CC(=O)[O-] | 357.0 |